# Proton affinities of CC(C)c1cscn1, computed (gas phase, 298.15 K, ±0.5 kcal/mol)

ion formed: atom, proton affinity (kcal/mol)
CC(C)c1csc[nH+]1: N, 220.8